# Computed geometry and vibrations of c1nnc2c(n1)S[C@@H]1NCC[C@H]1C2, C8H10N4S (gas phase, Å, at the energy minimum)

Harmonic vibrations (cm^-1): 55, 81, 118, 190, 243, 274, 318, 328, 372, 416, 428, 458, 542, 565, 618, 654, 688, 774, 785, 801, 879, 886, 920, 941, 956, 974, 1000, 1055, 1090, 1107, 1116, 1144, 1160, 1172, 1186, 1205, 1240, 1255, 1294, 1294, 1318, 1335, 1357, 1372, 1384, 1416, 1430, 1452, 1484, 1499, 1531, 1537, 1554, 2994, 3026, 3036, 3047, 3050, 3100, 3105, 3117, 3206, 3585
Zero-point energy: 4.992 eV
Entropy at 298.15 K (vibrations below 60 cm^-1 counted as 60): 421.0 J/(mol K)
Rotational constants (GHz): 1.765, 0.508, 0.405

23
C8H10N4S
C 1.8887 0.2561 0.7852
H -2.7246 -0.4454 -0.2084
C -2.0682 -0.2979 -1.0691
C 3.3305 1.6666 1.7836
H -2.6628 -2.2952 -1.7573
H -0.8655 2.0972 0.1597
H -0.8666 -3.1132 -0.6749
N 1.1919 2.3920 1.5601
C 0.8904 1.2470 0.9629
C -0.1616 -1.2747 -0.1125
H -1.1661 0.8409 1.3455
N 3.1279 0.4861 1.1958
N 2.4323 2.6178 1.9964
H -1.5536 -1.4486 -2.8320
H -0.5456 -1.4706 0.8946
H -2.5145 0.4534 -1.7178
C -0.5358 1.1147 0.4944
C -1.8056 -1.6249 -1.7859
H -0.0684 0.3639 -1.4607
N -0.6397 -2.2261 -1.0949
S 1.6539 -1.2904 -0.0004
C -0.6693 0.0733 -0.5935
H 4.3324 1.8781 2.1292